## Vibrations, calculated (gas phase, harmonic)

### C/C=C/C=C/C=C/CC, C9H14

Frequencies (harmonic, cm-1): 43, 68, 87, 120, 178, 187, 202, 247, 262, 312, 355, 386, 450, 542, 560, 775, 792, 838, 891, 917, 941, 946, 986, 1024, 1034, 1063, 1094, 1103, 1135, 1163, 1201, 1238, 1276, 1309, 1322, 1327, 1331, 1346, 1388, 1413, 1419, 1488, 1490, 1500, 1506, 1513, 1646, 1697, 1705, 3026, 3030, 3038, 3073, 3089, 3114, 3118, 3120, 3127, 3134, 3136, 3140, 3144, 3148
Zero-point energy: 127.6 kcal/mol
Entropy at 298.15 K (vibrations below 60 cm^-1 counted as 60): 431.6 J/(mol K)
Rotational constants (GHz): 10.588, 0.385, 0.383

### C/C=C/C=C\C=C\CC, C9H14

Frequencies (harmonic, cm-1): 41, 81, 99, 110, 165, 187, 211, 220, 253, 307, 398, 424, 493, 502, 648, 752, 790, 834, 861, 920, 939, 957, 991, 1012, 1020, 1060, 1063, 1095, 1118, 1143, 1198, 1253, 1274, 1304, 1314, 1325, 1353, 1360, 1413, 1417, 1453, 1488, 1490, 1500, 1506, 1513, 1632, 1697, 1700, 3026, 3030, 3038, 3074, 3089, 3114, 3117, 3120, 3126, 3140, 3144, 3155, 3163, 3170
Zero-point energy: 127.8 kcal/mol
Entropy at 298.15 K (vibrations below 60 cm^-1 counted as 60): 431.6 J/(mol K)
Rotational constants (GHz): 4.190, 0.482, 0.446

### C/C=C/C=C/C=C\CC#N, C9H11N

Frequencies (harmonic, cm-1): 18, 64, 79, 100, 164, 181, 205, 240, 301, 307, 353, 424, 440, 509, 557, 636, 742, 802, 882, 923, 940, 948, 951, 991, 1007, 1021, 1064, 1109, 1140, 1190, 1228, 1252, 1285, 1316, 1329, 1340, 1346, 1418, 1445, 1472, 1488, 1499, 1638, 1693, 1702, 2297, 3032, 3056, 3093, 3120, 3124, 3138, 3142, 3148, 3154, 3164, 3186
Zero-point energy: 109.2 kcal/mol
Entropy at 298.15 K (vibrations below 60 cm^-1 counted as 60): 440.8 J/(mol K)
Rotational constants (GHz): 4.113, 0.368, 0.349

### C/C=C/C=C\C=C\CC#N, C9H11N

Frequencies (harmonic, cm-1): 45, 56, 96, 130, 152, 175, 211, 229, 250, 323, 357, 398, 468, 478, 644, 664, 737, 815, 849, 884, 941, 960, 964, 997, 1016, 1043, 1054, 1064, 1121, 1186, 1239, 1248, 1291, 1309, 1328, 1354, 1370, 1418, 1452, 1473, 1488, 1500, 1631, 1699, 1702, 2302, 3032, 3046, 3081, 3092, 3121, 3141, 3148, 3161, 3163, 3168, 3181
Zero-point energy: 109.3 kcal/mol
Entropy at 298.15 K (vibrations below 60 cm^-1 counted as 60): 439.3 J/(mol K)
Rotational constants (GHz): 2.147, 0.540, 0.434